Calculated bond dissociation enthalpy by substituent (gas phase, 298.15 K, ±1.7 kJ/mol)

{"substituent": "methyl", "molecule": "CCC(C)O", "product": "CC[CH]O + [CH3]", "bond_dissociation_enthalpy_kj_per_mol": 365.0}
{"substituent": "formyl", "molecule": "CC(O)CC=O", "product": "[CH3] + O=CC[CH]O", "bond_dissociation_enthalpy_kj_per_mol": 365.3}
{"substituent": "acetamido", "molecule": "CC(=O)NCC(C)O", "product": "CC(=O)NC[CH]O + [CH3]", "bond_dissociation_enthalpy_kj_per_mol": 354.5}
{"substituent": "bromo", "molecule": "CC(O)CBr", "product": "[CH3] + O[CH]CBr", "bond_dissociation_enthalpy_kj_per_mol": 353.1}
{"substituent": "ethynyl", "molecule": "C#CCC(C)O", "product": "C#CC[CH]O + [CH3]", "bond_dissociation_enthalpy_kj_per_mol": 369.6}
{"substituent": "cyclopropyl", "molecule": "CC(O)CC1CC1", "product": "[CH3] + O[CH]CC1CC1", "bond_dissociation_enthalpy_kj_per_mol": 364.2}
{"substituent": "aminomethyl", "molecule": "CC(O)CCN", "product": "[CH3] + NCC[CH]O", "bond_dissociation_enthalpy_kj_per_mol": 357.2}
{"substituent": "mercapto", "molecule": "CC(O)CS", "product": "[CH3] + O[CH]CS", "bond_dissociation_enthalpy_kj_per_mol": 362.7}
{"substituent": "chloro", "molecule": "CC(O)CCl", "product": "[CH3] + O[CH]CCl", "bond_dissociation_enthalpy_kj_per_mol": 362.9}
{"substituent": "hydroxymethyl", "molecule": "CC(O)CCO", "product": "[CH3] + O[CH]CCO", "bond_dissociation_enthalpy_kj_per_mol": 359.1}
{"substituent": "methoxy", "molecule": "COCC(C)O", "product": "COC[CH]O + [CH3]", "bond_dissociation_enthalpy_kj_per_mol": 366.3}
{"substituent": "methylsulfonyl", "molecule": "CC(O)CS(C)(=O)=O", "product": "[CH3] + CS(=O)(=O)C[CH]O", "bond_dissociation_enthalpy_kj_per_mol": 354.3}
{"substituent": "dimethylamino", "molecule": "CC(O)CN(C)C", "product": "[CH3] + CN(C)C[CH]O", "bond_dissociation_enthalpy_kj_per_mol": 359.7}
{"substituent": "phenyl", "molecule": "CC(O)Cc1ccccc1", "product": "[CH3] + O[CH]Cc1ccccc1", "bond_dissociation_enthalpy_kj_per_mol": 367.6}
{"substituent": "vinyl", "molecule": "C=CCC(C)O", "product": "C=CC[CH]O + [CH3]", "bond_dissociation_enthalpy_kj_per_mol": 364.9}
{"substituent": "isopropyl", "molecule": "CC(C)CC(C)O", "product": "CC(C)C[CH]O + [CH3]", "bond_dissociation_enthalpy_kj_per_mol": 362.9}
{"substituent": "fluoro", "molecule": "CC(O)CF", "product": "[CH3] + O[CH]CF", "bond_dissociation_enthalpy_kj_per_mol": 367.1}
{"substituent": "acetoxy", "molecule": "CC(=O)OCC(C)O", "product": "CC(=O)OC[CH]O + [CH3]", "bond_dissociation_enthalpy_kj_per_mol": 349.4}
{"substituent": "ethyl", "molecule": "CCCC(C)O", "product": "CCC[CH]O + [CH3]", "bond_dissociation_enthalpy_kj_per_mol": 364.5}
{"substituent": "methoxycarbonyl", "molecule": "COC(=O)CC(C)O", "product": "COC(=O)C[CH]O + [CH3]", "bond_dissociation_enthalpy_kj_per_mol": 364.8}
{"substituent": "benzyl", "molecule": "CC(O)CCc1ccccc1", "product": "[CH3] + O[CH]CCc1ccccc1", "bond_dissociation_enthalpy_kj_per_mol": 363.8}
{"substituent": "tert-butyl", "molecule": "CC(O)CC(C)(C)C", "product": "[CH3] + CC(C)(C)C[CH]O", "bond_dissociation_enthalpy_kj_per_mol": 356.7}
{"substituent": "acetyl", "molecule": "CC(=O)CC(C)O", "product": "CC(=O)C[CH]O + [CH3]", "bond_dissociation_enthalpy_kj_per_mol": 363.7}
{"substituent": "amino", "molecule": "CC(O)CN", "product": "[CH3] + NC[CH]O", "bond_dissociation_enthalpy_kj_per_mol": 361.2}
{"substituent": "nitro", "molecule": "CC(O)C[N+](=O)[O-]", "product": "[CH3] + O=[N+]([O-])C[CH]O", "bond_dissociation_enthalpy_kj_per_mol": 362.5}
{"substituent": "methylthio", "molecule": "CSCC(C)O", "product": "CSC[CH]O + [CH3]", "bond_dissociation_enthalpy_kj_per_mol": 359.6}
{"substituent": "trifluoromethyl", "molecule": "CC(O)CC(F)(F)F", "product": "[CH3] + O[CH]CC(F)(F)F", "bond_dissociation_enthalpy_kj_per_mol": 366.3}
{"substituent": "hydroxy", "molecule": "CC(O)CO", "product": "[CH3] + O[CH]CO", "bond_dissociation_enthalpy_kj_per_mol": 362.9}
{"substituent": "carboxy", "molecule": "CC(O)CC(=O)O", "product": "[CH3] + O=C(O)C[CH]O", "bond_dissociation_enthalpy_kj_per_mol": 365.8}
{"substituent": "H", "molecule": "CC(C)O", "product": "[CH3] + C[CH]O", "bond_dissociation_enthalpy_kj_per_mol": 363.0}
{"substituent": "carbamoyl", "molecule": "CC(O)CC(N)=O", "product": "[CH3] + NC(=O)C[CH]O", "bond_dissociation_enthalpy_kj_per_mol": 361.9}
{"substituent": "cyano", "molecule": "CC(O)CC#N", "product": "[CH3] + N#CC[CH]O", "bond_dissociation_enthalpy_kj_per_mol": 372.5}